# Reaction energies (calculated, gas phase, 298.15 K, ±0.6 kcal/mol)

reaction,type,heat of reaction (kcal/mol),ΔG (kcal/mol)
COC(=O)C(O)O + ClCl -> COC(=O)C(O)(O)Cl + Cl,chlorination of a saturated carbon,-31.4,-30.6
COC(=O)C(O)O + O -> CO + O=C(O)C(O)O,hydrolysis of the C(=O)-O bond,6.2,5.1
COC(=O)C(O)OC + C -> COC(C)=O + COCO,exchange of groups with methane,3.1,0.4
COC(=O)C(O)OC + C -> COC(C)O + COC=O,exchange of groups with methane,4.4,2.6